## Enthalpies of homolysis, computed (isolated molecules, 298.15 K, some bonds left out, ±0.5 kcal/mol)

### O=C(NC(O)F)c1ccccc1

| bond | radicals formed | enthalpy of homolysis (kcal/mol) |
| --- | --- | --- |
| C-F | O=C(N[CH]O)c1ccccc1 + [F] | 114.9 |
| C-H | O=C(NC(O)F)c1c[c]ccc1 + [H] | 113.3 |
| C-H | O=C(NC(O)F)c1cc[c]cc1 + [H] | 113.1 |
| O-H | [O]C(F)NC(=O)c1ccccc1 + [H] | 112.3 |
| C-H | O=C(NC(O)F)c1[c]cccc1 + [H] | 110.9 |
| N-H | O=C([N]C(O)F)c1ccccc1 + [H] | 109.8 |
| C-O | O=C(N[CH]F)c1ccccc1 + [OH] | 105.0 |
| C-C | O=[C]NC(O)F + [c]1ccccc1 | 103.1 |
| C-N | [NH]C(=O)c1ccccc1 + O[CH]F | 101.0 |
| C-N | O=[C]c1ccccc1 + [NH]C(O)F | 98.7 |
| C-H | O=C(N[C](O)F)c1ccccc1 + [H] | 97.3 |

### CC(=O)c1cc(C=O)nc(C)n1

| bond | radicals formed | enthalpy of homolysis (kcal/mol) |
| --- | --- | --- |
| C-H | CC(=O)c1[c]c(C=O)nc(C)n1 + [H] | 118.4 |
| C-C | CC(=O)c1cc(C=O)n[c]n1 + [CH3] | 103.9 |
| C-H | [CH2]C(=O)c1cc(C=O)nc(C)n1 + [H] | 95.3 |
| C-H | [CH2]c1nc(C=O)cc(C(C)=O)n1 + [H] | 92.4 |
| C-C | C[C]=O + Cc1n[c]cc(C=O)n1 | 91.6 |
| C-C | CC(=O)c1c[c]nc(C)n1 + [CH]=O | 91.2 |

### CC(=O)c1c(C)cccc1S

| bond | radicals formed | enthalpy of homolysis (kcal/mol) |
| --- | --- | --- |
| C-H | CC(=O)c1c(C)[c]ccc1S + [H] | 113.0 |
| C-H | CC(=O)c1c(S)[c]ccc1C + [H] | 113.0 |
| C-H | CC(=O)c1c(C)c[c]cc1S + [H] | 111.8 |
| C-C | CC(=O)c1[c]cccc1S + [CH3] | 97.1 |
| C-H | [CH2]C(=O)c1c(C)cccc1S + [H] | 94.6 |
| C-C | C[C]=O + Cc1[c]c(S)ccc1 | 92.9 |
| C-H | [CH2]c1cccc(S)c1C(C)=O + [H] | 89.0 |
| C-S | CC(=O)c1[c]cccc1C + [SH] | 83.1 |
| C-C | [CH3] + Cc1cccc(S)c1[C]=O | 80.3 |
| S-H | CC(=O)c1c(C)cccc1[S] + [H] | 79.8 |

### C=CCNC=CNC(C)=O

| bond | radicals formed | enthalpy of homolysis (kcal/mol) |
| --- | --- | --- |
| C-H | [CH]=CCNC=CNC(C)=O + [H] | 112.0 |
| C-H | C=CCNC=[C]NC(C)=O + [H] | 110.7 |
| C-N | [CH]=CNCC=C + CC([NH])=O | 110.5 |
| C-H | C=[C]CNC=CNC(C)=O + [H] | 107.8 |
| C-H | C=CCN[C]=CNC(C)=O + [H] | 106.6 |
| C-H | [CH2]C(=O)NC=CNCC=C + [H] | 101.0 |
| C-N | C=CC[NH] + [CH]=CNC(C)=O | 100.7 |
| C-C | [CH]=C + [CH2]NC=CNC(C)=O | 92.2 |
| C-C | C=CCNC=CN[C]=O + [CH3] | 89.1 |
| N-H | C=CCNC=C[N]C(C)=O + [H] | 82.1 |
| N-H | C=CC[N]C=CNC(C)=O + [H] | 77.5 |
| C-H | C=C[CH]NC=CNC(C)=O + [H] | 77.0 |
| C-N | C=CCNC=C[NH] + C[C]=O | 72.3 |
| C-N | [CH2]C=C + CC(=O)NC=C[NH] | 47.6 |